Reaction energies, computed (isolated molecules, 298.15 K, ±0.6 kcal/mol):

reaction	type	reaction enthalpy (kcal/mol)	ΔG (kcal/mol)
CCc1cc(SC)on1 + ClCl ⇌ CCc1cc(SCCl)on1 + Cl	chlorination of a saturated carbon	-25.9	-25.1
CCc1cc(SC)on1 + O[N+](=O)[O-] ⇌ CCc1noc(SC)c1[N+](=O)[O-] + O	nitration of the aromatic ring with nitric acid	-28.3	-26.0
CCc1cc(SC)on1 + ClCl ⇌ CCc1noc(SC)c1Cl + Cl	chlorination of the aromatic ring	-26.0	-25.4
CCc1cc(SC)on1 + OO ⇌ CCc1cc(S(C)=O)on1 + O	oxidation of the sulfur atom with hydrogen peroxide	-46.7	-45.1
ON=CC(F)(F)F + C ⇌ C=NO + CC(F)(F)F	exchange of groups with methane	-3.7	-4.6
ON=CC(F)(F)F + [H][H] ⇌ ONCC(F)(F)F	hydrogenation of the C=N bond	-19.6	-10.8
ON=CC(F)(F)F + C ⇌ CC=NO + FC(F)F	exchange of groups with methane	-0.2	-1.6
CO[SiH2]Cl + ClCl ⇌ ClCO[SiH2]Cl + Cl	chlorination of a saturated carbon	-30.5	-29.5
COC(C)CCS + ClCl ⇌ COC(C)(Cl)CCS + Cl	chlorination of a saturated carbon	-33.6	-32.6
COC(C)CCS + C ⇌ CCS + COC(C)C	exchange of groups with methane	3.4	1.2
COC(C)CCS + C ⇌ CCCS + CCOC	exchange of groups with methane	6.1	3.8
COC(C)CCS + ClCl ⇌ COC(C)C(Cl)CS + Cl	chlorination of a saturated carbon	-30.5	-29.6
O=C(CCO)C[N+](=O)[O-] + 3 [H][H] ⇌ NCC(=O)CCO + 2 O	reduction of the nitro group with hydrogen	-108.3	-105.2
O=C(CCO)C[N+](=O)[O-] + C ⇌ CCCO + O=CC[N+](=O)[O-]	exchange of groups with methane	12.4	9.4
O=C(CCO)C[N+](=O)[O-] ⇌ O=CCC(=O)C[N+](=O)[O-] + [H][H]	loss of hydrogen from the alcohol	20.6	11.7
O=C(CCO)C[N+](=O)[O-] + ClCl ⇌ O=C(CC(O)Cl)C[N+](=O)[O-] + Cl	chlorination of a saturated carbon	-32.6	-31.5
O=C1CC(Cl)CO1 + O ⇌ O=C1CC(O)CO1 + Cl	exchange of chlorine for hydroxyl	3.8	4.3
O=C1CC(Cl)CO1 + ClCl ⇌ O=C1CC(Cl)C(Cl)O1 + Cl	chlorination of a saturated carbon	-30.8	-30.2
O=C1CC(Cl)CO1 ⇌ O=C1CC=CO1 + Cl	loss of hydrogen chloride	12.2	1.6
O=C1CC(Cl)CO1 ⇌ O=C1C=CCO1 + Cl	loss of hydrogen chloride	10.1	-0.4
NC1CCCC1ON=O + ClCl ⇌ NC1CCCC1(Cl)ON=O + Cl	chlorination of a saturated carbon	-32.6	-31.4
NC1CCCC1ON=O + O ⇌ NC1CCCC1O + O=NO	hydrolysis of the nitrite	3.4	2.7
NC1CCCC1ON=O + ClCl ⇌ NC1(Cl)CCCC1ON=O + Cl	chlorination of a saturated carbon	-36.1	-34.7
C=CC=CC=N + Cl ⇌ N=CC=CCCCl	addition of hydrogen chloride to the C=C bond	-10.2	0.0
C=CC=CC=N + BrBr ⇌ N=CC=CC(Br)CBr	addition of bromine to the C=C bond	-23.0	-12.0
C=CC=CC=N + C ⇌ C=C + CC=CC=N	exchange of groups with methane	8.7	7.6
C=CC=CC=N + C=CC=C ⇌ N=CC=CC1CC=CCC1	Diels-Alder reaction with 1,3-butadiene	-35.1	-20.7